## Conformers (calculated, isolated molecules, atoms numbered as in the SMILES, hydrogens last, from a machine-learned potential, ±0.1 kcal/mol)

### CCOc1cc(/C=N/c2ccccc2)nnc1[N+](=O)[O-]

| conformer | shape | energy above the lowest (kcal/mol) |
| --- | --- | --- |
| 1 | C1-C2-O3-C4 179°; C2-O3-C4-C5 0°; C5-C6-C7-N8 0°; C7-N8-C9-C10 -143°; N16-C17-N18-O19 -86° | 0.00 |
| 2 | C1-C2-O3-C4 79°; C2-O3-C4-C5 3°; C5-C6-C7-N8 -1°; C7-N8-C9-C10 142°; N16-C17-N18-O19 -97° | 0.88 |

### CCOc1cc(/C=N\c2ccccc2)nnc1[N+](=O)[O-]

| conformer | shape | energy above the lowest (kcal/mol) |
| --- | --- | --- |
| 1 | C1-C2-O3-C4 177°; C2-O3-C4-C5 2°; C5-C6-C7-N8 -22°; C7-N8-C9-C10 111°; N16-C17-N18-O19 99° | 0.00 |
| 2 | C1-C2-O3-C4 178°; C2-O3-C4-C5 1°; C5-C6-C7-N8 -24°; C7-N8-C9-C10 -70°; N16-C17-N18-O19 72° | 0.02 |
| 3 | C1-C2-O3-C4 -78°; C2-O3-C4-C5 -6°; C5-C6-C7-N8 23°; C7-N8-C9-C10 -112°; N16-C17-N18-O19 -77° | 0.64 |
| 4 | C1-C2-O3-C4 81°; C2-O3-C4-C5 -1°; C5-C6-C7-N8 19°; C7-N8-C9-C10 74°; N16-C17-N18-O19 -86° | 0.69 |

### CCOc1cc(CC)cnn1

| conformer | shape | energy above the lowest (kcal/mol) |
| --- | --- | --- |
| 1 | C1-C2-O3-C4 -180°; C2-O3-C4-C5 -179°; C5-C6-C7-C8 -90° | 0.00 |
| 2 | C1-C2-O3-C4 180°; C2-O3-C4-C5 180°; C5-C6-C7-C8 0° | 0.15 |
| 3 | C1-C2-O3-C4 80°; C2-O3-C4-C5 -180°; C5-C6-C7-C8 101° | 0.34 |
| 4 | C1-C2-O3-C4 80°; C2-O3-C4-C5 -180°; C5-C6-C7-C8 -101° | 0.35 |
| 5 | C1-C2-O3-C4 80°; C2-O3-C4-C5 180°; C5-C6-C7-C8 92° | 0.37 |

### CCOc1cc(CC[C@@H]2CS[C@H]3SC[C@@H]3C2)cs1

| conformer | shape | energy above the lowest (kcal/mol) |
| --- | --- | --- |
| 1 | C1-C2-O3-C4 179°; C2-O3-C4-C5 1°; C5-C6-C7-C8 -59°; C6-C7-C8-C9 -54°; C7-C8-C9-C10 -62°; C8 on C9 equatorial; S13 on C12 equatorial; C14 on C15 equatorial | 0.00 |
| 2 | C1-C2-O3-C4 179°; C2-O3-C4-C5 178°; C5-C6-C7-C8 61°; C6-C7-C8-C9 56°; C7-C8-C9-C10 -174°; C8 on C9 equatorial; S13 on C12 equatorial; C14 on C15 equatorial | 0.42 |
| 3 | C1-C2-O3-C4 180°; C2-O3-C4-C5 0°; C5-C6-C7-C8 69°; C6-C7-C8-C9 179°; C7-C8-C9-C10 -171°; C8 on C9 equatorial; S13 on C12 equatorial; C14 on C15 equatorial | 0.85 |
| 4 | C1-C2-O3-C4 180°; C2-O3-C4-C5 -1°; C5-C6-C7-C8 -69°; C6-C7-C8-C9 -178°; C7-C8-C9-C10 -68°; C8 on C9 equatorial; S13 on C12 equatorial; C14 on C15 equatorial | 0.85 |
| 5 | C1-C2-O3-C4 79°; C2-O3-C4-C5 2°; C5-C6-C7-C8 57°; C6-C7-C8-C9 55°; C7-C8-C9-C10 -175°; C8 on C9 equatorial; S13 on C12 equatorial; C14 on C15 equatorial | 0.93 |

### CCOc1cc(CC[C@@H]2CS[C@H]3SC[C@H]3C2)cs1

| conformer | shape | energy above the lowest (kcal/mol) |
| --- | --- | --- |
| 1 | C1-C2-O3-C4 179°; C2-O3-C4-C5 2°; C5-C6-C7-C8 -68°; C6-C7-C8-C9 -178°; C7-C8-C9-C10 -58°; C8 on C9 axial; S13 on C12 axial; C14 on C15 axial | 0.00 |
| 2 | C1-C2-O3-C4 -179°; C2-O3-C4-C5 -1°; C5-C6-C7-C8 -65°; C6-C7-C8-C9 -59°; C7-C8-C9-C10 -68° | 0.38 |
| 3 | C1-C2-O3-C4 -178°; C2-O3-C4-C5 -2°; C5-C6-C7-C8 84°; C6-C7-C8-C9 -57°; C7-C8-C9-C10 -65°; C8 on C9 equatorial; S13 on C12 axial; C14 on C15 axial | 0.59 |
| 4 | C1-C2-O3-C4 180°; C2-O3-C4-C5 -180°; C5-C6-C7-C8 -59°; C6-C7-C8-C9 -67°; C7-C8-C9-C10 -156°; C8 on C9 axial; S13 on C12 axial; C14 on C15 axial | 0.72 |

### CCOc1cc(CCCc2ncccn2)cc(NN)c1

| conformer | shape | energy above the lowest (kcal/mol) |
| --- | --- | --- |
| 1 | C1-C2-O3-C4 -177°; C2-O3-C4-C5 -2°; C5-C6-C7-C8 89°; C6-C7-C8-C9 -65°; C7-C8-C9-C10 -64° | 0.00 |
| 2 | C1-C2-O3-C4 180°; C2-O3-C4-C5 1°; C5-C6-C7-C8 85°; C6-C7-C8-C9 69°; C7-C8-C9-C10 68° | 0.52 |
| 3 | C1-C2-O3-C4 178°; C2-O3-C4-C5 -177°; C5-C6-C7-C8 103°; C6-C7-C8-C9 -73°; C7-C8-C9-C10 68° | 0.70 |
| 4 | C1-C2-O3-C4 180°; C2-O3-C4-C5 0°; C5-C6-C7-C8 -90°; C6-C7-C8-C9 180°; C7-C8-C9-C10 61° | 1.36 |
| 5 | C1-C2-O3-C4 -179°; C2-O3-C4-C5 -1°; C5-C6-C7-C8 103°; C6-C7-C8-C9 180°; C7-C8-C9-C10 -61° | 1.70 |